Distorted molecules, calculated positions (Å) and forces (eV/Å, ±0.009). Atoms in the order of the SMILES, hydrogens last

CC#C[C@H](O)C[C@H]1CO1

Energy above the relaxed shape: 8.74 eV

atom,x (Å),y (Å),z (Å),Fx (eV/Å),Fy (eV/Å),Fz (eV/Å)
C1,-0.02,3.40,-0.57,2.05,4.48,-4.58
C2,-0.25,2.06,-0.26,0.99,3.55,-0.03
C3,-0.59,1.09,0.30,-0.70,-3.71,2.37
C4,-0.71,-0.15,1.01,-12.94,5.68,2.28
O5,-0.99,-0.05,2.45,-0.20,2.65,-0.71
C6,0.20,-0.99,0.79,9.73,-13.66,-2.05
C7,0.59,-1.39,-0.66,-7.91,-20.28,14.84
C8,0.82,-3.00,-1.01,-4.72,12.03,-5.30
O9,-0.67,-2.47,-1.31,4.01,1.19,1.96
H10,-0.87,4.16,-0.47,1.23,-1.37,0.51
H11,1.07,3.99,-0.43,-2.90,-2.06,0.52
H12,0.06,3.36,-1.74,-0.19,0.40,1.36
H13,-1.75,-0.63,0.71,1.92,0.91,-0.36
H14,-1.54,0.79,2.46,0.89,-1.51,0.57
H15,1.20,-0.82,1.09,1.06,1.15,1.25
H16,-0.02,-2.11,1.49,0.45,3.24,-2.25
H17,0.76,-0.82,-1.21,4.64,14.82,-14.74
H18,1.10,-2.90,-1.99,1.87,-1.49,-1.66
H19,0.85,-3.63,-0.33,0.71,-6.02,6.04

Bond to hydrogen, length, relaxed length, force on H away from its neighbour:
C1–H10 1.14 1.09 -1.78
C1–H11 1.25 1.08 -3.45
C1–H12 1.17 1.10 -1.38
C4–H13 1.18 1.09 -1.96
O5–H14 1.00 0.96 -1.75
C6–H15 1.06 1.10 1.54
C6–H16 1.34 1.09 -3.96
C7–H17 0.81 1.08 21.41
C8–H18 1.02 1.08 1.95
C8–H19 0.93 1.09 8.54

O=C[C@H](/C=C/S)c1ccncc1

Energy above the relaxed shape: 1.67 eV

atom,x (Å),y (Å),z (Å),Fx (eV/Å),Fy (eV/Å),Fz (eV/Å)
O1,1.82,-1.92,1.91,-0.86,0.87,-0.41
C2,1.25,-0.85,1.82,2.67,1.13,2.25
C3,0.01,-0.51,1.13,-3.67,-2.25,0.03
C4,-0.57,-1.77,0.35,1.15,0.83,3.64
C5,-1.13,-1.73,-0.84,-0.34,-3.60,0.98
S6,-1.82,-3.15,-1.62,-0.17,0.32,-0.49
C7,0.07,0.64,0.23,-1.21,0.80,2.00
C8,1.07,0.71,-0.63,2.88,-0.21,-3.26
C9,1.17,1.86,-1.49,6.22,-5.85,-0.93
N10,0.47,2.86,-1.48,-5.55,5.21,1.47
C11,-0.57,2.84,-0.57,0.14,-2.54,1.64
C12,-0.81,1.72,0.35,2.84,2.77,-4.52
H13,1.68,0.10,2.42,-0.60,-1.64,-1.08
H14,-0.74,-0.26,2.00,1.20,-0.50,-1.39
H15,-0.52,-2.64,1.06,-0.19,0.58,-1.42
H16,-1.24,-0.92,-1.42,-0.11,2.85,-1.72
H17,-1.50,-4.05,-0.70,0.14,-0.14,0.33
H18,1.78,-0.17,-0.76,-0.86,1.41,0.14
H19,2.07,1.93,-2.21,-1.29,-0.52,0.99
H20,-1.20,3.70,-0.46,-0.13,0.43,-0.28
H21,-1.54,1.79,1.04,-2.24,0.06,2.04

Bond to hydrogen, length, relaxed length, force on H away from its neighbour:
C2–H13 1.20 1.10 -2.05
C3–H14 1.18 1.10 -1.90
C4–H15 1.12 1.09 -1.35
C5–H16 1.00 1.08 3.31
S6–H17 1.33 1.34 0.36
C8–H18 1.14 1.08 -1.64
C9–H19 1.15 1.08 -1.65
C11–H20 1.07 1.08 0.39
C12–H21 1.01 1.08 3.03